Conformers (calculated, gas phase, atoms numbered as in the SMILES, hydrogens last, ±0.1 kcal/mol)

C=C(CO/C=C/C#N)Oc1ccccc1:

{"conformer": "1", "shape": "C1-C2-C3-O4 -137°; C2-C3-O4-C5 68°; C3-O4-C5-C6 2°; C1-C2-O9-C10 10°; C2-O9-C10-C11 -101°", "delta_e_kcal_per_mol": 0.00}
{"conformer": "2", "shape": "C1-C2-C3-O4 -113°; C2-C3-O4-C5 -176°; C3-O4-C5-C6 -1°; C1-C2-O9-C10 7°; C2-O9-C10-C11 80°", "delta_e_kcal_per_mol": 0.01}
{"conformer": "3", "shape": "C1-C2-C3-O4 48°; C2-C3-O4-C5 71°; C3-O4-C5-C6 0°; C1-C2-O9-C10 -3°; C2-O9-C10-C11 103°", "delta_e_kcal_per_mol": 0.28}
{"conformer": "4", "shape": "C1-C2-C3-O4 -10°; C2-C3-O4-C5 179°; C3-O4-C5-C6 0°; C1-C2-O9-C10 114°; C2-O9-C10-C11 -23°", "delta_e_kcal_per_mol": 1.24}

C=C(CO/C=C\C#N)Oc1ccccc1:

{"conformer": "1", "shape": "C1-C2-C3-O4 5°; C2-C3-O4-C5 82°; C3-O4-C5-C6 -5°; C1-C2-O9-C10 -7°; C2-O9-C10-C11 100°", "delta_e_kcal_per_mol": 0.00}
{"conformer": "2", "shape": "C1-C2-C3-O4 110°; C2-C3-O4-C5 83°; C3-O4-C5-C6 -167°; C1-C2-O9-C10 -12°; C2-O9-C10-C11 -83°", "delta_e_kcal_per_mol": 0.21}
{"conformer": "3", "shape": "C1-C2-C3-O4 112°; C2-C3-O4-C5 84°; C3-O4-C5-C6 -162°; C1-C2-O9-C10 -21°; C2-O9-C10-C11 -71°", "delta_e_kcal_per_mol": 0.26}
{"conformer": "4", "shape": "C1-C2-C3-O4 126°; C2-C3-O4-C5 -66°; C3-O4-C5-C6 159°; C1-C2-O9-C10 140°; C2-O9-C10-C11 -57°", "delta_e_kcal_per_mol": 1.66}
{"conformer": "5", "shape": "C1-C2-C3-O4 110°; C2-C3-O4-C5 86°; C3-O4-C5-C6 -173°; C1-C2-O9-C10 120°; C2-O9-C10-C11 155°", "delta_e_kcal_per_mol": 1.97}

C=C(CO/C=C/C#N)SC:

{"conformer": "1", "shape": "C1-C2-C3-O4 136°; C2-C3-O4-C5 -72°; C3-O4-C5-C6 0°; C1-C2-S9-C10 142°", "delta_e_kcal_per_mol": 0.00}
{"conformer": "2", "shape": "C1-C2-C3-O4 122°; C2-C3-O4-C5 177°; C3-O4-C5-C6 0°; C1-C2-S9-C10 149°", "delta_e_kcal_per_mol": 0.44}
{"conformer": "3", "shape": "C1-C2-C3-O4 128°; C2-C3-O4-C5 -59°; C3-O4-C5-C6 -175°; C1-C2-S9-C10 149°", "delta_e_kcal_per_mol": 0.45}
{"conformer": "4", "shape": "C1-C2-C3-O4 -9°; C2-C3-O4-C5 -180°; C3-O4-C5-C6 -1°; C1-C2-S9-C10 114°", "delta_e_kcal_per_mol": 0.55}
{"conformer": "5", "shape": "C1-C2-C3-O4 -104°; C2-C3-O4-C5 -179°; C3-O4-C5-C6 0°; C1-C2-S9-C10 146°", "delta_e_kcal_per_mol": 0.65}

C=C(CO/C=C/C#N)c1ccc(C(F)(F)F)cc1:

{"conformer": "1", "shape": "C1-C2-C3-O4 141°; C2-C3-O4-C5 -71°; C3-O4-C5-C6 -1°; C1-C2-C9-C10 145°; C11-C12-C13-F14 22°", "delta_e_kcal_per_mol": 0.00}
{"conformer": "2", "shape": "C1-C2-C3-O4 -126°; C2-C3-O4-C5 -178°; C3-O4-C5-C6 0°; C1-C2-C9-C10 31°; C11-C12-C13-F14 111°", "delta_e_kcal_per_mol": 0.06}
{"conformer": "3", "shape": "C1-C2-C3-O4 101°; C2-C3-O4-C5 -180°; C3-O4-C5-C6 -1°; C1-C2-C9-C10 -152°; C11-C12-C13-F14 -18°", "delta_e_kcal_per_mol": 0.20}
{"conformer": "4", "shape": "C1-C2-C3-O4 102°; C2-C3-O4-C5 -180°; C3-O4-C5-C6 0°; C1-C2-C9-C10 29°; C11-C12-C13-F14 98°", "delta_e_kcal_per_mol": 0.22}
{"conformer": "5", "shape": "C1-C2-C3-O4 -3°; C2-C3-O4-C5 179°; C3-O4-C5-C6 -1°; C1-C2-C9-C10 -43°; C11-C12-C13-F14 -112°", "delta_e_kcal_per_mol": 0.49}

C=C(CO/C=C\C#N)c1ccc(F)cc1:

{"conformer": "1", "shape": "C1-C2-C3-O4 2°; C2-C3-O4-C5 83°; C3-O4-C5-C6 1°; C1-C2-C9-C10 46°", "delta_e_kcal_per_mol": 0.00}
{"conformer": "2", "shape": "C1-C2-C3-O4 132°; C2-C3-O4-C5 -62°; C3-O4-C5-C6 174°; C1-C2-C9-C10 -23°", "delta_e_kcal_per_mol": 0.10}
{"conformer": "3", "shape": "C1-C2-C3-O4 -8°; C2-C3-O4-C5 177°; C3-O4-C5-C6 0°; C1-C2-C9-C10 21°", "delta_e_kcal_per_mol": 0.27}
{"conformer": "4", "shape": "C1-C2-C3-O4 -136°; C2-C3-O4-C5 68°; C3-O4-C5-C6 20°; C1-C2-C9-C10 34°", "delta_e_kcal_per_mol": 0.35}
{"conformer": "5", "shape": "C1-C2-C3-O4 2°; C2-C3-O4-C5 82°; C3-O4-C5-C6 -4°; C1-C2-C9-C10 -49°", "delta_e_kcal_per_mol": 0.65}

C=C(CO/C=C/C#N)c1ccc(OC)cc1:

{"conformer": "1", "shape": "C1-C2-C3-O4 141°; C2-C3-O4-C5 -69°; C3-O4-C5-C6 -1°; C1-C2-C9-C10 145°; C11-C12-O13-C14 180°", "delta_e_kcal_per_mol": 0.00}
{"conformer": "2", "shape": "C1-C2-C3-O4 -140°; C2-C3-O4-C5 70°; C3-O4-C5-C6 0°; C1-C2-C9-C10 -149°; C11-C12-O13-C14 1°", "delta_e_kcal_per_mol": 0.04}
{"conformer": "3", "shape": "C1-C2-C3-O4 123°; C2-C3-O4-C5 177°; C3-O4-C5-C6 1°; C1-C2-C9-C10 155°; C11-C12-O13-C14 0°", "delta_e_kcal_per_mol": 0.15}
{"conformer": "4", "shape": "C1-C2-C3-O4 -125°; C2-C3-O4-C5 -178°; C3-O4-C5-C6 0°; C1-C2-C9-C10 29°; C11-C12-O13-C14 0°", "delta_e_kcal_per_mol": 0.25}
{"conformer": "5", "shape": "C1-C2-C3-O4 -14°; C2-C3-O4-C5 -79°; C3-O4-C5-C6 5°; C1-C2-C9-C10 33°; C11-C12-O13-C14 0°", "delta_e_kcal_per_mol": 0.54}